Relaxed molecules, calculated positions (Å). Atoms in no particular order

Positions:
O1 -0.449 -2.494 -0.278
C2 -1.035 -1.471 -1.021
H3 1.541 3.289 1.618
C4 -0.189 1.645 -0.788
C5 1.563 0.259 0.104
C6 1.937 1.284 0.965
H7 2.095 -0.684 0.120
C8 0.501 0.436 -0.780
C9 1.249 2.492 0.950
H10 2.764 1.137 1.646
O11 -1.433 -3.241 0.392
O12 -1.288 -1.468 1.834
H13 -0.353 3.608 0.056
O14 -2.661 -3.126 2.208
H15 -1.021 1.782 -1.464
O16 -2.205 -1.264 -1.047
C17 0.067 -0.692 -1.688
C18 0.186 2.671 0.072
H19 -0.341 -0.306 -2.619
H20 0.903 -1.353 -1.907
N21 -1.831 -2.504 1.628

SMILES: O=C(Cc1ccccc1)OO[N+](=O)[O-]

Positions:
H1 1.066 -1.745 -0.326
H2 2.182 -0.596 -1.139
C3 -1.396 0.628 0.053
O4 0.486 -0.298 1.966
S5 -2.766 1.060 -0.940
H6 0.177 1.231 -1.276
H7 2.679 -1.403 0.373
H8 -1.586 0.197 1.028
H9 -3.700 0.798 -0.022
C10 -0.132 0.786 -0.338
C11 1.840 -0.994 -0.186
S12 1.149 0.338 0.805

SMILES: C[S@](=O)/C=C/S

Positions:
H1 -0.872 1.199 2.810
H2 1.051 0.320 1.463
H3 -1.242 -0.428 2.210
H4 0.452 -0.452 -2.832
O5 1.063 -0.462 -0.851
C6 0.133 0.660 0.996
H7 -1.944 0.980 1.413
C8 -1.058 0.606 1.918
C9 0.927 -1.119 -2.117
H10 1.936 -1.362 -2.428
O11 -1.180 -0.340 -0.755
Br12 0.506 2.510 0.478
C13 -0.095 -0.096 -0.294
H14 0.325 -2.018 -2.012

SMILES: COC(=O)[C@H](C)Br

Positions:
H1 -2.679 -0.046 -0.055
O2 1.275 -2.325 1.359
H3 3.266 -0.491 0.657
O4 0.471 0.420 -1.212
C5 3.029 -1.147 -0.176
H6 -0.985 2.529 -0.227
O7 1.078 -2.575 -1.111
H8 -1.888 2.926 1.994
C9 -1.645 1.802 0.229
H10 -2.403 0.867 -1.530
H11 0.438 0.264 0.924
H12 -0.910 -1.146 -1.502
H13 3.691 -2.010 -0.181
S14 1.400 -1.783 0.038
C15 -0.748 -0.269 -0.887
C16 0.411 -0.309 0.004
C17 -2.131 2.025 1.450
H18 3.072 -0.622 -1.126
H19 -2.788 1.314 1.931
C20 -1.953 0.579 -0.577

SMILES: C=CC[C@H]1O[C@@H]1S(C)(=O)=O

Positions:
C1 1.754 -0.611 -0.382
H2 -1.497 1.248 2.424
H3 -3.267 0.787 0.731
O4 2.345 0.231 -1.355
Br5 -0.436 -1.191 -2.587
H6 1.896 0.068 -2.189
N7 -1.983 -0.053 -0.636
H8 0.856 0.587 1.894
C9 -1.249 0.776 1.486
C10 -0.737 -0.388 -0.885
C11 -2.235 0.524 0.546
H12 2.380 -0.531 0.505
H13 1.762 -1.652 -0.711
C14 0.351 -0.201 -0.027
C15 0.057 0.407 1.187

SMILES: OCc1cccnc1Br

Positions:
C1 -0.194 0.448 -0.176
C2 0.701 1.318 -1.010
Br3 -0.845 1.524 1.387
H4 -0.705 -1.288 1.799
H5 1.585 1.589 -0.439
H6 -1.130 0.182 -0.668
O7 0.498 -0.656 0.240
H8 -1.130 -1.938 0.196
H9 1.006 0.760 -1.895
C10 -0.305 -1.652 0.853
H11 0.179 2.221 -1.314
H12 0.339 -2.506 1.025

SMILES: CO[C@H](C)Br